Proton affinities, computed (isolated molecules, 298.15 K, ±0.5 kcal/mol):

COCc1ccnnn1:

{"ion_formed": "COCc1ccnn[nH+]1", "atom": "N", "proton_affinity_kcal_per_mol": 215.4}
{"ion_formed": "COCc1ccn[nH+]n1", "atom": "N", "proton_affinity_kcal_per_mol": 215.4}
{"ion_formed": "COCc1cc[nH+]nn1", "atom": "N", "proton_affinity_kcal_per_mol": 212.8}

CS(=O)(=O)CSCO:

{"ion_formed": "CS(=O)(=[OH+])CSCO", "atom": "O", "proton_affinity_kcal_per_mol": 200.9}
{"ion_formed": "CS(=O)(=O)C[SH+]CO", "atom": "S", "proton_affinity_kcal_per_mol": 189.6}

C#CCCC(=N)O:

{"ion_formed": "C#CCCC(=[NH2+])O", "atom": "N", "proton_affinity_kcal_per_mol": 225.3}
{"ion_formed": "C#CCCC(=N)[OH2+]", "atom": "O", "proton_affinity_kcal_per_mol": 185.2}

C1CC2CNCSC2N1:

{"ion_formed": "C1CC2CNCSC2[NH2+]1", "atom": "N", "proton_affinity_kcal_per_mol": 228.7}
{"ion_formed": "C1CC2C[NH2+]CSC2N1", "atom": "N", "proton_affinity_kcal_per_mol": 225.5}
{"ion_formed": "C1CC2CNC[SH+]C2N1", "atom": "S", "proton_affinity_kcal_per_mol": 208.8}

C=CC1CCCC(O)C1:

{"ion_formed": "C=CC1CCCC([OH2+])C1", "atom": "O", "proton_affinity_kcal_per_mol": 198.9}

C#Cc1csc(CN)n1:

{"ion_formed": "C#Cc1csc(CN)[nH+]1", "atom": "N", "proton_affinity_kcal_per_mol": 225.4}
{"ion_formed": "C#Cc1csc(C[NH3+])n1", "atom": "N", "proton_affinity_kcal_per_mol": 219.9}

C#CCCC(O)OC:

{"ion_formed": "C#CCCC(O)[OH+]C", "atom": "O", "proton_affinity_kcal_per_mol": 201.3}
{"ion_formed": "C#CCCC([OH2+])OC", "atom": "O", "proton_affinity_kcal_per_mol": 199.0}

CC(=O)C1COC(F)C1:

{"ion_formed": "CC(=[OH+])C1COC(F)C1", "atom": "O", "proton_affinity_kcal_per_mol": 201.6}

CN=CO:

{"ion_formed": "C[NH+]=CO", "atom": "N", "proton_affinity_kcal_per_mol": 217.4}

Oc1cnc(F)o1:

{"ion_formed": "Oc1c[nH+]c(F)o1", "atom": "N", "proton_affinity_kcal_per_mol": 202.5}
{"ion_formed": "[OH2+]c1cnc(F)o1", "atom": "O", "proton_affinity_kcal_per_mol": 154.6}

C=C=CC(=O)O:

{"ion_formed": "C=C=CC(O)=[OH+]", "atom": "O", "proton_affinity_kcal_per_mol": 196.6}